## Heats of reaction (computed, isolated molecules, 298.15 K, ±0.4 to 0.9 kcal/mol)

reaction: type, heat of reaction (kcal/mol)
- Clc1ccccc1CN1CCOCC1 + Cl (hydrogen chloride) -> c1ccc(CN2CCOCC2)cc1 + ClCl (chlorine): reverse of the chlorination of the aromatic ring, 29.0
- O=[N+]([O-])c1ccccc1CN1CCOCC1 + O (water) -> c1ccc(CN2CCOCC2)cc1 + O[N+](=O)[O-] (nitric acid): reverse of the nitration of the aromatic ring with nitric acid, 28.1
- O=[N+]([O-])c1ccc(CN2CCOCC2)cc1 + O (water) -> c1ccc(CN2CCOCC2)cc1 + O[N+](=O)[O-] (nitric acid): reverse of the nitration of the aromatic ring with nitric acid, 30.9
- ClC(c1ccccc1)N1CCOCC1 + Cl (hydrogen chloride) -> c1ccc(CN2CCOCC2)cc1 + ClCl (chlorine): reverse of the chlorination of a saturated carbon, 33.3
- NC1CCN(Br)C1 + Br (hydrogen bromide) -> BrC1CCN(Br)C1 + N (ammonia): reverse of the exchange of bromine for amino, -3.4
- BrN1C=CCC1 + Br (hydrogen bromide) -> BrC1CCN(Br)C1: reverse of the loss of hydrogen bromide, -13.5
- ClC1C(Br)CCN1Br + Cl (hydrogen chloride) -> BrC1CCN(Br)C1 + ClCl (chlorine): reverse of the chlorination of a saturated carbon, 31.9
- BrN1CC=CC1 + Br (hydrogen bromide) -> BrC1CCN(Br)C1: reverse of the loss of hydrogen bromide, -17.3
- C1=CN(C2CC2)CC1 + Br (hydrogen bromide) -> BrC1CCN(C2CC2)C1: reverse of the loss of hydrogen bromide, -12.8
- ClC1CCN(C2CC2)C1 + Br (hydrogen bromide) -> BrC1CCN(C2CC2)C1 + Cl (hydrogen chloride): reverse of the exchange of bromine for chlorine, -1.7
- CCCN1CCC(Br)C1 -> BrC1CCN(C2CC2)C1 + [H][H] (hydrogen): reverse of the opening of the three-membered ring with hydrogen, 35.2
- ClC1CN(C2CC2)CC1Br + Cl (hydrogen chloride) -> BrC1CCN(C2CC2)C1 + ClCl (chlorine): reverse of the chlorination of a saturated carbon, 28.9
- Clc1ccccc1CN1CCC(Br)C1 + Cl (hydrogen chloride) -> BrC1CCN(Cc2ccccc2)C1 + ClCl (chlorine): reverse of the chlorination of the aromatic ring, 29.0
- O=[N+]([O-])c1cccc(CN2CCC(Br)C2)c1 + O (water) -> BrC1CCN(Cc2ccccc2)C1 + O[N+](=O)[O-] (nitric acid): reverse of the nitration of the aromatic ring with nitric acid, 30.7
- O=[N+]([O-])c1ccc(CN2CCC(Br)C2)cc1 + O (water) -> BrC1CCN(Cc2ccccc2)C1 + O[N+](=O)[O-] (nitric acid): reverse of the nitration of the aromatic ring with nitric acid, 30.7
- NC1CCN(Cc2ccccc2)C1 + Br (hydrogen bromide) -> BrC1CCN(Cc2ccccc2)C1 + N (ammonia): reverse of the exchange of bromine for amino, -3.9
- NC1CCN(c2ccccc2)C1 + Br (hydrogen bromide) -> BrC1CCN(c2ccccc2)C1 + N (ammonia): reverse of the exchange of bromine for amino, -4.2
- O=[N+]([O-])c1ccccc1N1CCC(Br)C1 + O (water) -> BrC1CCN(c2ccccc2)C1 + O[N+](=O)[O-] (nitric acid): reverse of the nitration of the aromatic ring with nitric acid, 26.6
- ClC1(Br)CCN(c2ccccc2)C1 + Cl (hydrogen chloride) -> BrC1CCN(c2ccccc2)C1 + ClCl (chlorine): reverse of the chlorination of a saturated carbon, 26.9
- C1=CNCC1 + Br (hydrogen bromide) -> BrC1CCNC1: reverse of the loss of hydrogen bromide, -13.3
- ClC1(Br)CCNC1 + Cl (hydrogen chloride) -> BrC1CCNC1 + ClCl (chlorine): reverse of the chlorination of a saturated carbon, 27.7
- ClC1CC(Br)CN1 + Cl (hydrogen chloride) -> BrC1CCNC1 + ClCl (chlorine): reverse of the chlorination of a saturated carbon, 34.5
- C1=CCNC1 + Br (hydrogen bromide) -> BrC1CCNC1: reverse of the loss of hydrogen bromide, -17.7
- O=[N+]([O-])c1ccccc1CC1CCN(Br)C1 + O (water) -> BrN1CCC(Cc2ccccc2)C1 + O[N+](=O)[O-] (nitric acid): reverse of the nitration of the aromatic ring with nitric acid, 27.9
- O=[N+]([O-])c1ccc(CC2CCN(Br)C2)cc1 + O (water) -> BrN1CCC(Cc2ccccc2)C1 + O[N+](=O)[O-] (nitric acid): reverse of the nitration of the aromatic ring with nitric acid, 30.5
- CC1CCN(Br)C1 + Cc1ccccc1 (toluene) -> BrN1CCC(Cc2ccccc2)C1 + C (methane): reverse of the exchange of groups with methane, -3.5
- ClC1CC(Cc2ccccc2)CN1Br + Cl (hydrogen chloride) -> BrN1CCC(Cc2ccccc2)C1 + ClCl (chlorine): reverse of the chlorination of a saturated carbon, 33.3
- ClC1CCCN1Br + Cl (hydrogen chloride) -> BrN1CCCC1 + ClCl (chlorine): reverse of the chlorination of a saturated carbon, 33.2
- ClC1CCN(Br)C1 + Cl (hydrogen chloride) -> BrN1CCCC1 + ClCl (chlorine): reverse of the chlorination of a saturated carbon, 29.5